**Geometry and vibrations (computed, gas phase, Å, at the energy minimum)**

**C[C@@H](O)/C=C\C(=O)Cl, C5H7ClO2**

15
C[C@@H](O)/C=C\C(=O)Cl
C 0.3392 0.4068 -0.6279
C 0.1693 1.7299 -1.3384
H 0.5176 2.5412 -0.7001
H 1.8474 -0.6589 -0.0811
H -1.4076 -0.6760 2.2330
Cl -1.2203 -3.3701 1.7621
H -0.8777 1.9013 -1.5858
H 0.7539 1.7359 -2.2547
O 0.5981 -2.3325 0.2398
H 0.0200 -0.4081 -1.2840
H -0.8793 1.3072 0.9958
C -0.7863 -0.7330 1.3527
C -0.3031 -2.0678 0.9771
C -0.4894 0.3608 0.6365
O 1.7181 0.2633 -0.3252

Harmonic vibrations (cm^-1): 40, 100, 152, 213, 251, 286, 328, 403, 445, 469, 523, 566, 687, 784, 815, 896, 951, 1004, 1036, 1089, 1104, 1158, 1242, 1303, 1354, 1398, 1425, 1446, 1494, 1507, 1663, 1788, 3028, 3046, 3125, 3144, 3155, 3220, 3792
Zero-point energy: 72.1 kcal/mol
Entropy at 298.15 K (vibrations below 60 cm^-1 counted as 60): 384.8 J/(mol K)
Rotational constants (GHz): 4.587, 0.810, 0.733

**C[C@@H](O)/C=C/C(=O)P(C)C, C7H13O2P**

23
C[C@@H](O)/C=C/C(=O)P(C)C
H 1.2771 1.5313 0.0587
H -1.1282 -1.1896 -1.5066
P 1.7780 -0.6782 0.9673
H -3.2144 0.2625 0.9995
C -0.6446 -0.8782 -0.5888
H -2.0237 2.2641 -0.9559
H 3.5375 -1.6428 -0.4352
C -2.6341 0.5005 0.0997
C 0.7027 -1.4449 -0.3577
O 1.0837 -2.4054 -1.0019
C 2.1621 0.8990 0.0926
H -3.5832 2.4110 -0.1306
C 3.3024 -1.6245 0.6275
H -3.4012 -0.9489 -0.9470
O -3.2959 0.0001 -1.0466
H 2.5189 0.7259 -0.9225
H -2.0798 2.4635 0.8046
H 2.9336 1.4232 0.6552
H 4.1210 -1.1692 1.1839
C -1.2582 -0.0691 0.2802
H -0.7551 0.2076 1.2025
C -2.5753 2.0100 -0.0524
H 3.1765 -2.6481 0.9733

Harmonic vibrations (cm^-1): 41, 46, 82, 128, 150, 161, 179, 182, 210, 227, 244, 265, 332, 351, 423, 452, 469, 592, 646, 685, 699, 740, 834, 856, 868, 891, 925, 970, 974, 1014, 1047, 1079, 1171, 1197, 1258, 1286, 1317, 1319, 1332, 1377, 1398, 1421, 1460, 1463, 1477, 1480, 1492, 1507, 1680, 1695, 2991, 3034, 3042, 3049, 3122, 3132, 3133, 3136, 3139, 3141, 3143, 3177, 3830
Zero-point energy: 118.9 kcal/mol
Entropy at 298.15 K (vibrations below 60 cm^-1 counted as 60): 472.5 J/(mol K)
Rotational constants (GHz): 2.175, 0.555, 0.477